Geometry (computed, isolated molecules, Å, at the energy minimum)

CN([C@H]1CCCNC1)S(=O)(=O)[C@]12CC[C@H]1CCC[C@]2(N)[N+](=O)[O-], C14H26N4O4S:

Rotational constants (GHz): 0.488, 0.189, 0.175

49
CN([C@H]1CCCNC1)S(=O)(=O)[C@]12CC[C@H]1CCC[C@]2(N)[N+](=O)[O-]
C 0.2362 -1.6710 -0.7154
H 0.7904 -2.7225 -4.0582
C -1.2702 -1.4053 -0.9950
H -1.2779 -1.2964 -4.4279
H -0.0431 -0.2750 2.9747
H 2.3536 2.3944 0.4819
C -1.0342 -1.7258 -3.4563
C 0.7102 -3.7077 -1.3210
O -2.0085 -0.9430 1.2098
S 1.2283 -0.2334 -0.2429
N -2.0221 -2.6214 -0.9052
C 0.4684 -1.9493 -3.3578
N -1.8415 -0.4481 0.1030
C 0.5015 4.4877 2.3322
H 1.9997 -2.0958 -1.8741
C 0.3667 1.8647 1.1458
H -2.0847 -2.9310 0.0547
H -2.5659 -0.5534 -2.4601
H -2.9615 -2.4697 -1.2496
H 2.1671 2.3543 2.2341
H 1.5357 -4.4103 -1.4056
H -0.9632 0.1704 -2.4159
H -1.3256 4.0254 1.2926
H -0.1772 1.9727 3.2289
H 0.3561 5.5651 2.2581
C 0.9381 -2.3223 -1.9647
H -0.2007 -3.3602 0.7393
O 2.5290 -0.7621 0.0448
H 0.9455 4.2898 3.3125
C 1.6774 2.6427 1.2990
H -1.5383 1.6946 2.1382
H -0.0832 2.1372 0.1917
H -1.5693 -2.6720 -3.3769
C -0.6032 2.2409 2.2578
C 0.8476 -0.3003 2.3522
N 0.5753 0.4024 1.1005
C 0.5451 -2.9937 0.0393
H -1.4911 4.0476 3.0439
O 1.0750 0.7329 -1.2905
N 1.4768 4.0858 1.3242
H 0.9738 -1.0249 -3.6449
H 1.5035 -2.9040 0.5441
H -0.2157 -4.1697 -1.6480
H 1.0838 -1.3386 2.1409
H 1.1630 4.3913 0.4107
C -0.8300 3.7498 2.2278
H 1.6923 0.1358 2.8868
C -1.5017 -0.7724 -2.3596
O -2.1315 0.6940 -0.2000

CN([C@H]1CCCNC1)S(=O)(=O)[C@]12CC[C@@H]1CCC[C@@]2(N)[N+](=O)[O-], C14H26N4O4S:

Rotational constants (GHz): 0.450, 0.182, 0.167

49
CN([C@H]1CCCNC1)S(=O)(=O)[C@]12CC[C@@H]1CCC[C@@]2(N)[N+](=O)[O-]
O -1.3992 1.7453 0.2607
H 2.5647 3.6108 -3.8406
H -3.2516 0.8131 1.4577
C -2.5101 -0.7045 2.9952
H 2.2384 4.6413 -1.5769
C 1.7332 3.7152 -1.8521
H 2.2996 1.3011 -4.0537
C -1.6619 -0.7444 0.9845
H 0.5225 -1.4651 2.6888
C -0.1804 -2.4330 -0.1121
N 1.8427 1.7466 -3.2702
C 1.8235 0.8377 -2.1319
H 1.1328 -3.4212 1.2598
H -2.2107 -2.4961 1.9625
H -0.0076 1.6746 -1.4751
H 2.5570 2.6492 -0.1744
H -2.1880 -0.2885 -1.6801
C 1.5753 2.8186 -0.6265
H -0.5520 -0.3930 -1.6514
N -2.6822 -2.4938 -0.4220
N 0.7590 0.5530 0.0936
H 2.7600 -0.0027 0.1879
H -0.5189 -3.9971 1.3197
H 2.2503 1.0266 1.5455
C -0.2151 -2.2439 2.5041
C -3.0153 -0.2356 1.6007
O -3.7034 -1.9625 -0.8248
O -0.2366 1.0272 2.3353
N -1.4064 -0.9233 -1.5782
H 0.9399 3.2900 0.1234
C -1.5685 -1.6491 2.2274
O -2.5833 -3.6684 -0.1072
H 3.5465 2.8302 -2.5914
C 0.0909 -3.0969 1.2568
C 2.5155 2.9994 -2.9409
H 1.3921 -0.1142 -2.4453
H 0.6377 -1.7575 -0.3544
H -1.9958 0.0877 3.5268
H -3.8400 -0.8459 1.2418
C 1.9517 0.2190 0.8791
S -0.6214 0.7805 0.9782
H 1.7710 -0.6705 1.4727
H -0.2281 -2.8895 3.3830
H -0.1927 -3.2018 -0.8831
C -1.4495 -1.5805 -0.2983
H 2.8368 0.6390 -1.7525
H -3.2409 -1.1846 3.6407
H 0.7479 3.9760 -2.2416
C 0.9704 1.4816 -1.0411

CN([C@H]1CCCNCOC1)[C@H]1CCC[C@H]2COCO[C@@H]21, C15H28N2O3:

Rotational constants (GHz): 0.517, 0.238, 0.219

48
CN([C@H]1CCCNCOC1)[C@H]1CCC[C@H]2COCO[C@@H]21
C 0.2098 -1.5906 1.1250
C -0.2612 2.6398 -2.3270
H 1.9209 -2.0444 -1.0528
C 3.1768 0.7826 0.8588
C -3.2472 -1.6989 1.7635
H -1.2080 0.7478 -2.8120
O 2.4739 0.2120 -0.2141
H -3.3041 -3.4697 0.6019
H 2.3769 2.3278 -1.7495
H 0.6931 1.0280 0.4153
H -1.2095 -2.0579 3.3274
H -1.1344 -0.2853 0.1554
H 1.9574 3.0668 1.1730
O 3.6581 2.0623 0.5645
H 2.5153 0.8257 1.7364
C 1.3077 0.9829 -0.4983
O -0.0181 -0.7479 2.2471
H -1.1424 3.2400 -2.5574
H -0.1067 3.3539 -0.3005
H 0.1046 -2.6402 1.4193
C -0.6812 1.2150 -1.9804
H 3.0250 3.9048 0.0269
H -1.0262 -0.3899 3.9042
H -1.4001 -3.1165 -0.8496
H 1.2491 -1.4231 0.8615
H 1.3132 -1.9714 -2.7080
C 1.7372 2.4003 -0.8638
H -3.8216 -2.2238 2.5318
H -2.5271 -1.7941 -1.0142
H 1.1605 0.2495 -2.4831
C -2.5405 -2.7541 0.9167
C 2.5814 2.9429 0.2770
C -1.8138 -2.2524 -0.3253
C -1.1818 -1.0073 3.0210
H 4.0391 0.1523 1.0497
C 0.5031 0.3156 -1.6101
C 1.0153 -2.0767 -1.6652
C -0.6832 -1.2448 -0.0889
N 0.0395 -1.0461 -1.3491
N -2.4358 -0.6786 2.4166
H 0.3593 2.6281 -3.2275
H 0.8541 4.2773 -1.4467
H -2.3954 0.1936 1.9178
H -1.3846 1.2519 -1.1429
H 0.5555 -3.0585 -1.5547
H -3.9777 -1.1728 1.1463
C 0.5315 3.2672 -1.1862
H -1.8575 -3.3231 1.5503

CN([C@H]1CCCNCOC1)[C@H]1CCC[C@@H]2COCO[C@@H]21, C15H28N2O3:

Rotational constants (GHz): 0.852, 0.166, 0.163

48
CN([C@H]1CCCNCOC1)[C@H]1CCC[C@@H]2COCO[C@@H]21
H -0.6525 -3.6863 3.8244
H -3.1268 -2.2950 1.8373
H 3.5232 1.9777 -3.2455
H 2.0949 -0.3776 0.3304
C -2.6094 -1.4430 2.2767
H 1.8892 2.0808 -3.9360
H -0.6191 -1.4390 3.1159
H -0.0733 -2.5917 -0.7767
O 0.6425 3.2940 -1.2418
H -0.9966 1.7789 -0.0974
H -2.2145 0.4464 -1.6079
C -0.0788 1.2164 -0.3316
O 2.4653 3.5957 -2.6603
C 0.8919 1.3381 0.8417
H 1.8051 0.3341 -2.2599
C 1.9342 1.3577 -1.8972
H -0.8657 -5.0004 2.0638
N -0.3899 -0.1777 -0.6729
H 0.0709 -0.9409 1.1853
C -1.3792 -0.2548 -1.7427
H -0.1032 1.8029 -2.4187
H -0.9204 -0.0476 -2.7076
H 1.0401 2.4043 1.0192
C -1.5713 -1.9547 3.2821
C -0.7509 -2.4883 0.0708
H -2.8217 -0.3963 0.4217
C -1.2118 -3.9789 1.9157
H 3.8006 0.8590 -0.9602
O -0.2483 -3.3308 1.0958
H -1.7908 -1.2600 -1.7969
H 3.1166 2.3914 -0.4409
C 1.1652 3.9928 -2.3371
H 0.4556 0.9295 1.7529
H 0.5095 3.8404 -3.2089
C -2.0441 -0.5405 1.1756
H -1.8483 0.4473 1.6011
C 2.4855 2.2204 -3.0248
C 2.8679 1.3577 -0.6883
C 0.5506 1.9024 -1.5447
H -1.7433 -2.8355 -0.2373
N -1.4092 -3.4081 3.2162
C -0.7571 -1.0120 0.4832
C 2.2346 0.6879 0.5262
H -2.1580 -4.0114 1.3724
H 2.9002 0.7752 1.3861
H -3.3807 -0.8821 2.8045
H -1.8847 -1.7191 4.2981
H 1.2060 5.0411 -2.0611

CN([C@H]1CCCNCOC1)[C@@H]1CCC[C@H]2COCO[C@H]21, C15H28N2O3:

Rotational constants (GHz): 0.573, 0.219, 0.182

48
CN([C@H]1CCCNCOC1)[C@@H]1CCC[C@H]2COCO[C@H]21
H -4.0206 -2.5622 -0.5506
C -1.1316 -0.4177 -0.3726
O 1.5632 -0.2256 0.8161
H 0.0788 3.3031 -1.5928
H -2.9145 -3.0040 2.8140
H 1.1947 2.1946 -2.3492
H -1.8985 -0.8464 -2.3144
H 2.6249 3.9102 -1.5821
H -0.6770 -2.2333 1.6143
H -1.9634 2.2809 0.1532
O -2.0557 -2.5204 -1.1698
H 4.0225 0.4780 1.2651
C -1.8855 1.8340 -0.8484
H 0.3436 1.8793 0.5463
H 1.8785 -2.2026 0.2893
C -1.5475 -1.6343 1.8960
O 3.5683 -1.1497 0.0692
H 4.9866 0.2626 -0.2057
H -3.1653 -0.7868 -1.0769
H 2.5875 -1.6063 1.8334
H 3.2924 1.1504 -1.5951
H -0.2420 -1.0418 -0.4222
C 0.9066 2.6296 -1.3894
H -1.4011 -1.3620 2.9437
H 1.6796 4.2193 -0.1425
H 1.4772 -0.2413 -1.2537
C -3.1246 -3.1882 -0.5098
H -2.8246 1.3310 -1.0660
C 0.4688 1.4827 -0.4764
C -1.5682 -0.3308 1.0925
H -2.1208 -4.2034 0.9146
C 1.6124 0.4708 -0.4322
C 2.0681 3.4240 -0.7800
H 2.6583 2.4590 1.0705
H -1.7806 2.6386 -1.5709
H -0.8898 0.3658 1.5866
H -3.2954 -4.0978 -1.0830
C 3.0001 2.5214 0.0343
H -3.6910 -1.8749 1.7293
H 4.0108 2.9326 0.0637
H -2.5691 0.1091 1.1555
C 3.0089 1.1146 -0.5400
C 3.9821 0.2024 0.2057
N -0.7813 0.8875 -0.9628
C -2.8093 -2.5118 1.8462
C -2.1402 -1.1125 -1.2844
C 2.3807 -1.3670 0.7869
N -2.8970 -3.5606 0.8445

CN([C@H]1CCCO1)[C@]12CCC[C@@H]1OC[C@@H](C(C)(C)NO)CC2, C17H32N2O3:

Rotational constants (GHz): 0.451, 0.171, 0.143

54
CN([C@H]1CCCO1)[C@]12CCC[C@@H]1OC[C@@H](C(C)(C)NO)CC2
H -0.8423 -0.4974 2.3023
H 4.1746 -0.5043 0.7128
H -3.1164 -0.9263 2.9753
C -1.0787 -2.2430 0.2436
O 0.2077 -2.0563 -0.3180
H -0.9828 -2.7719 1.2011
H 2.5174 2.2641 0.0421
N 1.8543 0.5192 -0.8149
H 2.6377 -2.9388 0.8208
C 2.6161 3.1846 -2.9657
C 2.1842 1.9086 -0.9314
H 2.8585 -1.9144 -0.5993
H -2.8988 -2.6068 2.4646
C -3.3397 -1.2469 0.8419
N -4.0206 0.0585 0.6993
H 3.7070 -1.3108 2.2005
C -3.9836 -2.2825 -0.0808
H -5.5868 0.5145 1.6550
H 3.6090 1.2864 -2.4631
O -5.4288 -0.1109 0.9455
C 1.2434 0.1153 0.4718
H -1.9588 0.7318 1.7565
H -3.9928 0.2985 -0.2883
H 1.9367 4.5798 -1.4550
H 2.1628 2.6553 -3.8031
C 1.1125 -1.4222 0.5547
H -3.6282 -3.2900 0.1305
H 1.8334 0.1070 2.5334
H 0.7836 -1.6260 1.5803
H 0.6847 4.2002 -2.6555
C -1.8706 -0.9502 0.4429
H 1.2920 -1.0572 -2.0842
C 3.2715 2.2054 -1.9917
O 1.0467 2.7140 -1.3151
C -3.4706 -1.6958 2.2919
C -1.1955 0.0342 1.4139
H 4.1319 2.6619 -1.5040
C 3.3243 -0.8833 1.2749
H -5.0616 -2.2695 0.0650
H 1.6502 0.4740 -2.8860
H -0.4559 1.2846 -0.1477
C -0.0737 0.8557 0.7781
H -4.5143 -1.9050 2.5183
C 1.1874 0.0196 -2.0120
H -1.5913 -2.8978 -0.4558
C 2.5424 -1.9230 0.4418
H -1.9137 -0.4652 -0.5423
H 3.3065 3.9278 -3.3593
H 0.1208 0.2628 -2.0406
H -3.7709 -2.0562 -1.1278
C 1.5248 3.7921 -2.0981
H 2.7847 1.2329 1.5953
H 0.1526 1.7105 1.4211
C 2.3166 0.2525 1.5645